Computed isomers (isolated molecules, 298.15 K):

C11H13F3S (±3 kJ/mol)

isomer: enthalpy above the lowest of these (kJ/mol)
FC(F)(F)[C@@H]1CC[C@@H](c2cccs2)CC1: 0
CSCCCc1ccc(C(F)(F)F)cc1: 28

C10H18BNO6 (±1.2 kJ/mol)

O=[N+]([O-])[C@H]1CCO[C@@H]1[C@@H](O)C1(B(O)O)CCCC1: 0
O=[N+]([O-])[C@H]1CCO[C@@H]1[C@H](O)C1(B(O)O)CCCC1: 6
O=[N+]([O-])[C@H]1CCO[C@H]1[C@H](O)C1(B(O)O)CCCC1: 7
O=[N+]([O-])[C@H]1CCO[C@H]1[C@@H](O)C1(B(O)O)CCCC1: 21